**Tautomeric equilibria (calculated, isolated molecules, 298.15 K, ±0.3 to 0.7 kcal/mol)**

| tautomer A | tautomer B | ΔH (A to B) (kcal/mol) | ΔG (A to B) (kcal/mol) | B at equilibrium (%) |
| --- | --- | --- | --- | --- |
| O=C(CO)OCS | OC=C(O)OCS | 27.7 | 27.6 | <1 |
| O=C(CO)OCS | O=CC(O)OCS | 17.6 | 17.7 | <1 |
| O=C(COC(F)(F)F)OCCO | OCCOC(O)=COC(F)(F)F | 25.4 | 25.1 | <1 |
| O=C(COO)OCCl | OOC=C(O)OCCl | 22.2 | 21.6 | <1 |
| O=C(COS(=O)(=O)O)OCCc1ccccc1 | O=S(=O)(O)OC=C(O)OCCc1ccccc1 | 29.9 | 28.8 | <1 |
| O=C(COS(=O)(=O)O)OCF | O=S(=O)(O)OC=C(O)OCF | 28.7 | 27.4 | <1 |
| O=C(COS(=O)(=O)O)OC[N+](=O)[O-] | O=S(=O)(O)OC=C(O)OC=[N+]([O-])O | 36.4 | 36.7 | <1 |
| O=C(COS(=O)(=O)O)OC[N+](=O)[O-] | O=C(COS(=O)(=O)O)OC=[N+]([O-])O | 16.7 | 16.3 | <1 |
| O=C(COS(=O)(=O)O)OC[N+](=O)[O-] | O=[N+]([O-])COC(O)=COS(=O)(=O)O | 27.5 | 27.0 | <1 |